# Conformers (computed, gas phase, atoms numbered as in the SMILES, hydrogens last, ±0.1 kcal/mol)

## C(=N/CCSc1nn[nH]n1)/[C@H]1C[C@@H]2CCCSC[C@@H]2S1

conformer: shape | energy above the lowest (kcal/mol)
- 1: C1-N2-C3-C4 -91°; N2-C3-C4-S5 -174°; C3-C4-S5-C6 -75°; C4-S5-C6-N7 -9°; N2-C1-C11-C12 143° | 0.00
- 2: C1-N2-C3-C4 108°; N2-C3-C4-S5 -56°; C3-C4-S5-C6 -74°; C4-S5-C6-N7 18°; N2-C1-C11-C12 128° | 0.10
- 3: C1-N2-C3-C4 -94°; N2-C3-C4-S5 -179°; C3-C4-S5-C6 77°; C4-S5-C6-N7 -176°; N2-C1-C11-C12 141° | 3.97
- 4: C1-N2-C3-C4 -89°; N2-C3-C4-S5 -177°; C3-C4-S5-C6 -79°; C4-S5-C6-N7 -5°; N2-C1-C11-C12 118° | 4.19
- 5: C1-N2-C3-C4 -85°; N2-C3-C4-S5 -54°; C3-C4-S5-C6 -171°; C4-S5-C6-N7 177°; N2-C1-C11-C12 125° | 5.05

## C(=N\CCSc1nn[nH]n1)/[C@H]1C[C@H]2CCCSC[C@H]2S1

- 1: C1-N2-C3-C4 149°; N2-C3-C4-S5 -158°; C3-C4-S5-C6 78°; C4-S5-C6-N7 -176°; N2-C1-C11-C12 23° | 0.00
- 2: C1-N2-C3-C4 -117°; N2-C3-C4-S5 -179°; C3-C4-S5-C6 -77°; C4-S5-C6-N7 -3°; N2-C1-C11-C12 6° | 3.58
- 3: C1-N2-C3-C4 -116°; N2-C3-C4-S5 -177°; C3-C4-S5-C6 -77°; C4-S5-C6-N7 -3°; N2-C1-C11-C12 8° | 3.60
- 4: C1-N2-C3-C4 -112°; N2-C3-C4-S5 -177°; C3-C4-S5-C6 -78°; C4-S5-C6-N7 1°; N2-C1-C11-C12 127° | 3.95
- 5: C1-N2-C3-C4 123°; N2-C3-C4-S5 -59°; C3-C4-S5-C6 -166°; C4-S5-C6-N7 1°; N2-C1-C11-C12 8° | 4.32

## C(=N/CNc1nncs1)/[C@]12CCCCC[C@H]1CCSC2

- 1: C1-N2-C3-N4 167°; N2-C3-N4-C5 174°; C3-N4-C5-N6 13°; N2-C1-C10-C11 -77°; C1 on C10 axial; C11 on C10 equatorial; C15 on C16 axial | 0.00
- 2: C1-N2-C3-N4 146°; N2-C3-N4-C5 173°; C3-N4-C5-N6 12°; N2-C1-C10-C11 -56°; C1 on C10 equatorial; C11 on C10 axial; C15 on C16 equatorial | 1.18
- 3: C1-N2-C3-N4 71°; N2-C3-N4-C5 -172°; C3-N4-C5-N6 -154°; N2-C1-C10-C11 156°; C1 on C10 equatorial; C11 on C10 axial; C15 on C16 equatorial | 1.34
- 4: C1-N2-C3-N4 154°; N2-C3-N4-C5 -157°; C3-N4-C5-N6 -11°; N2-C1-C10-C11 -57°; C1 on C10 equatorial; C11 on C10 axial; C15 on C16 equatorial | 1.94
- 5: C1-N2-C3-N4 -164°; N2-C3-N4-C5 -78°; C3-N4-C5-N6 -23°; N2-C1-C10-C11 -44°; C1 on C10 equatorial; C11 on C10 axial; C15 on C16 equatorial | 2.14